## Conformers of NC/C(=N/c1ncncn1)c1c(/C=N\O)cnc2oc(Cl)nc12 (computed, gas phase, atoms numbered as in the SMILES, hydrogens last, ±0.4 kJ/mol)

conformer	shape	relative energy (kJ/mol)
1	H24-N1-C2-C3 -56°; N1-C2-C3-N4 2°; C3-N4-C5-N6 -100°; C2-C3-C11-C12 -97°; C11-C12-C13-N14 140°	0.0
2	H24-N1-C2-C3 67°; N1-C2-C3-N4 119°; C3-N4-C5-N6 113°; C2-C3-C11-C12 -83°; C11-C12-C13-N14 141°	5.6